**Enthalpies of homolysis, calculated (isolated molecules, 298.15 K, some bonds left out, ±0.5 kcal/mol)**

C=CC1CCC(C(C)C)C1

{"bond": "C-C", "radicals_formed": "[CH]=C + CC(C)C1C[CH]CC1", "enthalpy_of_homolysis_kcal_per_mol": 97.3}
{"bond": "C-C", "radicals_formed": "C=CC1C[CH]CC1 + C[CH]C", "enthalpy_of_homolysis_kcal_per_mol": 84.3}
{"bond": "C-C", "radicals_formed": "C=CC1CCC([CH]C)C1 + [CH3]", "enthalpy_of_homolysis_kcal_per_mol": 88.3}
{"bond": "C-H", "radicals_formed": "[CH]=CC1CCC(C(C)C)C1 + [H]", "enthalpy_of_homolysis_kcal_per_mol": 111.2}
{"bond": "C-H", "radicals_formed": "C=[C]C1CCC(C(C)C)C1 + [H]", "enthalpy_of_homolysis_kcal_per_mol": 108.1}
{"bond": "C-H", "radicals_formed": "C=C[C]1CCC(C(C)C)C1 + [H]", "enthalpy_of_homolysis_kcal_per_mol": 81.1}
{"bond": "C-H", "radicals_formed": "C=CC1[CH]CC(C(C)C)C1 + [H]", "enthalpy_of_homolysis_kcal_per_mol": 96.6}
{"bond": "C-H", "radicals_formed": "C=CC1C[CH]C(C(C)C)C1 + [H]", "enthalpy_of_homolysis_kcal_per_mol": 96.6}
{"bond": "C-H", "radicals_formed": "C=CC1CC[C](C(C)C)C1 + [H]", "enthalpy_of_homolysis_kcal_per_mol": 95.4}
{"bond": "C-H", "radicals_formed": "C=CC1CCC([C](C)C)C1 + [H]", "enthalpy_of_homolysis_kcal_per_mol": 97.5}
{"bond": "C-H", "radicals_formed": "[CH2]C(C)C1CCC(C=C)C1 + [H]", "enthalpy_of_homolysis_kcal_per_mol": 101.7}
{"bond": "C-H", "radicals_formed": "C=CC1[CH]C(C(C)C)CC1 + [H]", "enthalpy_of_homolysis_kcal_per_mol": 97.0}

COCC(C)CS

{"bond": "C-O", "radicals_formed": "[CH3] + CC(C[O])CS", "enthalpy_of_homolysis_kcal_per_mol": 83.7}
{"bond": "C-O", "radicals_formed": "C[O] + [CH2]C(C)CS", "enthalpy_of_homolysis_kcal_per_mol": 86.8}
{"bond": "C-C", "radicals_formed": "[CH2]OC + C[CH]CS", "enthalpy_of_homolysis_kcal_per_mol": 84.7}
{"bond": "C-C", "radicals_formed": "COC[CH]CS + [CH3]", "enthalpy_of_homolysis_kcal_per_mol": 88.4}
{"bond": "C-C", "radicals_formed": "C[CH]COC + [CH2]S", "enthalpy_of_homolysis_kcal_per_mol": 83.6}
{"bond": "C-S", "radicals_formed": "[CH2]C(C)COC + [SH]", "enthalpy_of_homolysis_kcal_per_mol": 75.4}
{"bond": "C-H", "radicals_formed": "[CH2]OCC(C)CS + [H]", "enthalpy_of_homolysis_kcal_per_mol": 96.2}
{"bond": "C-H", "radicals_formed": "CO[CH]C(C)CS + [H]", "enthalpy_of_homolysis_kcal_per_mol": 95.4}
{"bond": "C-H", "radicals_formed": "COC[C](C)CS + [H]", "enthalpy_of_homolysis_kcal_per_mol": 96.0}
{"bond": "C-H", "radicals_formed": "[CH2]C(CS)COC + [H]", "enthalpy_of_homolysis_kcal_per_mol": 101.9}
{"bond": "C-H", "radicals_formed": "COCC(C)[CH]S + [H]", "enthalpy_of_homolysis_kcal_per_mol": 94.2}
{"bond": "S-H", "radicals_formed": "COCC(C)C[S] + [H]", "enthalpy_of_homolysis_kcal_per_mol": 86.5}

C=CC1=CCCC1C(=O)OC

{"bond": "C-C", "radicals_formed": "[CH]=C + COC(=O)C1[C]=CCC1", "enthalpy_of_homolysis_kcal_per_mol": 120.8}
{"bond": "C-C", "radicals_formed": "C=CC1=CCC[CH]1 + CO[C]=O", "enthalpy_of_homolysis_kcal_per_mol": 80.4}
{"bond": "C-O", "radicals_formed": "C=CC1=CCCC1[C]=O + C[O]", "enthalpy_of_homolysis_kcal_per_mol": 99.7}
{"bond": "C-O", "radicals_formed": "C=CC1=CCCC1C([O])=O + [CH3]", "enthalpy_of_homolysis_kcal_per_mol": 87.4}
{"bond": "C-H", "radicals_formed": "[CH]=CC1=CCCC1C(=O)OC + [H]", "enthalpy_of_homolysis_kcal_per_mol": 112.0}
{"bond": "C-H", "radicals_formed": "C=[C]C1=CCCC1C(=O)OC + [H]", "enthalpy_of_homolysis_kcal_per_mol": 101.8}
{"bond": "C-H", "radicals_formed": "C=CC1=[C]CCC1C(=O)OC + [H]", "enthalpy_of_homolysis_kcal_per_mol": 114.2}
{"bond": "C-H", "radicals_formed": "C=CC1=C[CH]CC1C(=O)OC + [H]", "enthalpy_of_homolysis_kcal_per_mol": 79.5}
{"bond": "C-H", "radicals_formed": "C=CC1=CC[CH]C1C(=O)OC + [H]", "enthalpy_of_homolysis_kcal_per_mol": 97.8}
{"bond": "C-H", "radicals_formed": "C=CC1=CCC[C]1C(=O)OC + [H]", "enthalpy_of_homolysis_kcal_per_mol": 82.0}
{"bond": "C-H", "radicals_formed": "[CH2]OC(=O)C1CCC=C1C=C + [H]", "enthalpy_of_homolysis_kcal_per_mol": 99.5}

C#CC1CCC(C(F)F)CC1CN

{"bond": "C-C", "radicals_formed": "[C]#C + NCC1[CH]CCC(C(F)F)C1", "enthalpy_of_homolysis_kcal_per_mol": 125.8}
{"bond": "C-C", "radicals_formed": "C#CC1CC[CH]CC1CN + F[CH]F", "enthalpy_of_homolysis_kcal_per_mol": 95.8}
{"bond": "C-F", "radicals_formed": "C#CC1CCC([CH]F)CC1CN + [F]", "enthalpy_of_homolysis_kcal_per_mol": 122.0}
{"bond": "C-C", "radicals_formed": "C#CC1[CH]CC(C(F)F)CC1 + [CH2]N", "enthalpy_of_homolysis_kcal_per_mol": 83.6}
{"bond": "C-N", "radicals_formed": "C#CC1CCC(C(F)F)CC1[CH2] + [NH2]", "enthalpy_of_homolysis_kcal_per_mol": 86.7}
{"bond": "C-H", "radicals_formed": "[C]#CC1CCC(C(F)F)CC1CN + [H]", "enthalpy_of_homolysis_kcal_per_mol": 133.7}
{"bond": "C-H", "radicals_formed": "C#C[C]1CCC(C(F)F)CC1CN + [H]", "enthalpy_of_homolysis_kcal_per_mol": 88.2}
{"bond": "C-H", "radicals_formed": "C#CC1[CH]CC(C(F)F)CC1CN + [H]", "enthalpy_of_homolysis_kcal_per_mol": 100.7}
{"bond": "C-H", "radicals_formed": "C#CC1C[CH]C(C(F)F)CC1CN + [H]", "enthalpy_of_homolysis_kcal_per_mol": 100.8}
{"bond": "C-H", "radicals_formed": "C#CC1CC[C](C(F)F)CC1CN + [H]", "enthalpy_of_homolysis_kcal_per_mol": 99.2}
{"bond": "C-H", "radicals_formed": "C#CC1CCC([C](F)F)CC1CN + [H]", "enthalpy_of_homolysis_kcal_per_mol": 101.5}
{"bond": "C-H", "radicals_formed": "C#CC1CCC(C(F)F)[CH]C1CN + [H]", "enthalpy_of_homolysis_kcal_per_mol": 100.5}
{"bond": "C-H", "radicals_formed": "C#CC1CCC(C(F)F)C[C]1CN + [H]", "enthalpy_of_homolysis_kcal_per_mol": 98.5}
{"bond": "C-H", "radicals_formed": "C#CC1CCC(C(F)F)CC1[CH]N + [H]", "enthalpy_of_homolysis_kcal_per_mol": 93.1}
{"bond": "N-H", "radicals_formed": "C#CC1CCC(C(F)F)CC1C[NH] + [H]", "enthalpy_of_homolysis_kcal_per_mol": 99.9}

ON=COc1nnn[nH]1

{"bond": "N-O", "radicals_formed": "[OH] + [N]=COc1nnn[nH]1", "enthalpy_of_homolysis_kcal_per_mol": 65.5}
{"bond": "C-O", "radicals_formed": "[CH]=NO + [O]c1nnn[nH]1", "enthalpy_of_homolysis_kcal_per_mol": 76.1}
{"bond": "C-O", "radicals_formed": "[O]C=NO + [c]1nnn[nH]1", "enthalpy_of_homolysis_kcal_per_mol": 80.3}
{"bond": "O-H", "radicals_formed": "[O]N=COc1nnn[nH]1 + [H]", "enthalpy_of_homolysis_kcal_per_mol": 88.5}
{"bond": "N-H", "radicals_formed": "ON=COC1=NN=N[N]1 + [H]", "enthalpy_of_homolysis_kcal_per_mol": 103.8}

CSCCCCCC(C)C

{"bond": "C-S", "radicals_formed": "[CH3] + CC(C)CCCCC[S]", "enthalpy_of_homolysis_kcal_per_mol": 73.0}
{"bond": "C-S", "radicals_formed": "C[S] + [CH2]CCCCC(C)C", "enthalpy_of_homolysis_kcal_per_mol": 72.7}
{"bond": "C-C", "radicals_formed": "[CH2]SC + [CH2]CCCC(C)C", "enthalpy_of_homolysis_kcal_per_mol": 81.3}
{"bond": "C-C", "radicals_formed": "[CH2]CSC + [CH2]CCC(C)C", "enthalpy_of_homolysis_kcal_per_mol": 88.0}
{"bond": "C-C", "radicals_formed": "[CH2]CCSC + [CH2]CC(C)C", "enthalpy_of_homolysis_kcal_per_mol": 88.6}
{"bond": "C-C", "radicals_formed": "[CH2]CCCSC + [CH2]C(C)C", "enthalpy_of_homolysis_kcal_per_mol": 88.7}
{"bond": "C-C", "radicals_formed": "[CH2]CCCCSC + C[CH]C", "enthalpy_of_homolysis_kcal_per_mol": 87.1}
{"bond": "C-C", "radicals_formed": "C[CH]CCCCCSC + [CH3]", "enthalpy_of_homolysis_kcal_per_mol": 87.9}
{"bond": "C-H", "radicals_formed": "[CH2]SCCCCCC(C)C + [H]", "enthalpy_of_homolysis_kcal_per_mol": 93.1}
{"bond": "C-H", "radicals_formed": "CS[CH]CCCCC(C)C + [H]", "enthalpy_of_homolysis_kcal_per_mol": 92.6}
{"bond": "C-H", "radicals_formed": "CSC[CH]CCCC(C)C + [H]", "enthalpy_of_homolysis_kcal_per_mol": 97.4}
{"bond": "C-H", "radicals_formed": "CSCC[CH]CCC(C)C + [H]", "enthalpy_of_homolysis_kcal_per_mol": 98.6}
{"bond": "C-H", "radicals_formed": "CSCCC[CH]CC(C)C + [H]", "enthalpy_of_homolysis_kcal_per_mol": 98.2}
{"bond": "C-H", "radicals_formed": "CSCCCC[CH]C(C)C + [H]", "enthalpy_of_homolysis_kcal_per_mol": 98.6}
{"bond": "C-H", "radicals_formed": "CSCCCCC[C](C)C + [H]", "enthalpy_of_homolysis_kcal_per_mol": 96.7}
{"bond": "C-H", "radicals_formed": "[CH2]C(C)CCCCCSC + [H]", "enthalpy_of_homolysis_kcal_per_mol": 101.7}

C[Si](C)(C)C(Cl)Cc1ccc(N)cc1

{"bond": "C-Si", "radicals_formed": "[CH3] + C[Si](C)C(Cl)Cc1ccc(N)cc1", "enthalpy_of_homolysis_kcal_per_mol": 92.5}
{"bond": "C-Si", "radicals_formed": "C[Si](C)C + Nc1ccc(C[CH]Cl)cc1", "enthalpy_of_homolysis_kcal_per_mol": 87.9}
{"bond": "C-Cl", "radicals_formed": "C[Si](C)(C)[CH]Cc1ccc(N)cc1 + [Cl]", "enthalpy_of_homolysis_kcal_per_mol": 82.4}
{"bond": "C-C", "radicals_formed": "C[Si](C)(C)[CH]Cl + [CH2]c1ccc(N)cc1", "enthalpy_of_homolysis_kcal_per_mol": 71.5}
{"bond": "C-C", "radicals_formed": "[CH2]C(Cl)[Si](C)(C)C + Nc1cc[c]cc1", "enthalpy_of_homolysis_kcal_per_mol": 102.4}
{"bond": "C-N", "radicals_formed": "C[Si](C)(C)C(Cl)Cc1cc[c]cc1 + [NH2]", "enthalpy_of_homolysis_kcal_per_mol": 104.4}
{"bond": "C-H", "radicals_formed": "[CH2][Si](C)(C)C(Cl)Cc1ccc(N)cc1 + [H]", "enthalpy_of_homolysis_kcal_per_mol": 100.8}
{"bond": "C-H", "radicals_formed": "C[Si](C)(C)[C](Cl)Cc1ccc(N)cc1 + [H]", "enthalpy_of_homolysis_kcal_per_mol": 92.4}
{"bond": "C-H", "radicals_formed": "C[Si](C)(C)C(Cl)[CH]c1ccc(N)cc1 + [H]", "enthalpy_of_homolysis_kcal_per_mol": 85.9}
{"bond": "C-H", "radicals_formed": "C[Si](C)(C)C(Cl)Cc1[c]cc(N)cc1 + [H]", "enthalpy_of_homolysis_kcal_per_mol": 112.1}
{"bond": "C-H", "radicals_formed": "C[Si](C)(C)C(Cl)Cc1c[c]c(N)cc1 + [H]", "enthalpy_of_homolysis_kcal_per_mol": 113.1}
{"bond": "N-H", "radicals_formed": "C[Si](C)(C)C(Cl)Cc1ccc([NH])cc1 + [H]", "enthalpy_of_homolysis_kcal_per_mol": 90.7}

CC(C)C=CC#N

{"bond": "C-C", "radicals_formed": "[CH3] + C[CH]C=CC#N", "enthalpy_of_homolysis_kcal_per_mol": 71.4}
{"bond": "C-C", "radicals_formed": "C[CH]C + [CH]=CC#N", "enthalpy_of_homolysis_kcal_per_mol": 103.5}
{"bond": "C-C", "radicals_formed": "[CH]=CC(C)C + [C]#N", "enthalpy_of_homolysis_kcal_per_mol": 133.5}
{"bond": "C-H", "radicals_formed": "[CH2]C(C)C=CC#N + [H]", "enthalpy_of_homolysis_kcal_per_mol": 102.1}
{"bond": "C-H", "radicals_formed": "C[C](C)C=CC#N + [H]", "enthalpy_of_homolysis_kcal_per_mol": 80.0}
{"bond": "C-H", "radicals_formed": "CC(C)[C]=CC#N + [H]", "enthalpy_of_homolysis_kcal_per_mol": 110.0}
{"bond": "C-H", "radicals_formed": "CC(C)C=[C]C#N + [H]", "enthalpy_of_homolysis_kcal_per_mol": 106.8}